Computed proton affinities (gas phase, 298.15 K, ±0.5 kcal/mol):

Cc1cc(O)c(S(C)(=O)=O)o1:

{"ion_formed": "Cc1cc(O)c(S(C)(=O)=[OH+])o1", "atom": "O", "proton_affinity_kcal_per_mol": 196.2}

Cc1oc(Br)cc1N(C)C:

{"ion_formed": "Cc1oc(Br)cc1[NH+](C)C", "atom": "N", "proton_affinity_kcal_per_mol": 222.4}

Cc1oc(C(=O)O)cc1N(C)C:

{"ion_formed": "Cc1oc(C(=O)O)cc1[NH+](C)C", "atom": "N", "proton_affinity_kcal_per_mol": 220.5}
{"ion_formed": "Cc1oc(C(O)=[OH+])cc1N(C)C", "atom": "O", "proton_affinity_kcal_per_mol": 209.6}

Cc1oc(N)cc1N:

{"ion_formed": "Cc1oc(N)cc1[NH3+]", "atom": "N", "proton_affinity_kcal_per_mol": 215.6}
{"ion_formed": "Cc1oc([NH3+])cc1N", "atom": "N", "proton_affinity_kcal_per_mol": 207.7}

N#Cc1cc(C(=O)O)c(C(=O)O)o1:

{"ion_formed": "N#Cc1cc(C(O)=[OH+])c(C(=O)O)o1", "atom": "O", "proton_affinity_kcal_per_mol": 200.0}
{"ion_formed": "N#Cc1cc(C(=O)O)c(C(O)=[OH+])o1", "atom": "O", "proton_affinity_kcal_per_mol": 200.0}
{"ion_formed": "[NH+]#Cc1cc(C(=O)O)c(C(=O)O)o1", "atom": "N", "proton_affinity_kcal_per_mol": 180.3}

N#Cc1cc(N)c(Cc2ccccc2)o1:

{"ion_formed": "N#Cc1cc([NH3+])c(Cc2ccccc2)o1", "atom": "N", "proton_affinity_kcal_per_mol": 210.3}
{"ion_formed": "[NH+]#Cc1cc(N)c(Cc2ccccc2)o1", "atom": "N", "proton_affinity_kcal_per_mol": 200.3}

N#Cc1cc(N)oc1C#N:

{"ion_formed": "N#Cc1cc(N)oc1C#[NH+]", "atom": "N", "proton_affinity_kcal_per_mol": 194.3}
{"ion_formed": "N#Cc1oc(N)cc1C#[NH+]", "atom": "N", "proton_affinity_kcal_per_mol": 188.1}
{"ion_formed": "N#Cc1cc([NH3+])oc1C#N", "atom": "N", "proton_affinity_kcal_per_mol": 180.7}

N#Cc1cc([N+](=O)[O-])oc1Cc1ccccc1:

{"ion_formed": "[NH+]#Cc1cc([N+](=O)[O-])oc1Cc1ccccc1", "atom": "N", "proton_affinity_kcal_per_mol": 192.9}